Proton affinities (computed, gas phase, 298.15 K, ±0.5 kcal/mol):

O=C(CF)Nc1ccccc1

ion formed: atom | proton affinity (kcal/mol)
- [OH+]=C(CF)Nc1ccccc1: O | 207.5

C#Cc1cccc(C(=O)OCC=C)c1

- C#Cc1cccc(C(=[OH+])OCC=C)c1: O | 204.2
- C#Cc1cccc(C(=O)[OH+]CC=C)c1: O | 183.6

CSCS(=O)(=O)NCC(N)=O

- CSCS(=O)(=O)NCC(N)=[OH+]: O | 213.9
- C[SH+]CS(=O)(=O)NCC(N)=O: S | 196.6

COCC([SiH3])C#N

- COCC([SiH3])C#[NH+]: N | 196.6
- C[OH+]CC([SiH3])C#N: O | 188.5

CC(C)(C)c1nc2ccc(C(=O)O)cc2[nH]1

- CC(C)(C)c1[nH]c2cc(C(=O)O)ccc2[nH+]1: N | 231.0
- CC(C)(C)c1nc2ccc(C(O)=[OH+])cc2[nH]1: O | 207.1

CNS(=O)(=O)CC(=O)O

- CNS(=O)(=[OH+])CC(=O)O: O | 195.1
- CNS(=O)(=O)CC(O)=[OH+]: O | 195.0

C1CC2SCC2S1

- C1CC2SCC2[SH+]1: S | 200.2
- C1CC2[SH+]CC2S1: S | 198.5